Conformers (calculated, isolated molecules, atoms numbered as in the SMILES, hydrogens last, ±0.004 eV)

CC[C@H]1CN(C(C)(C)C)CCO1

conformer,shape,relative energy (eV)
1,C1-C2-C3-C4 178°; C4-N5-C6-C7 -175°; C2 on C3 equatorial; C6 on N5 equatorial,0.000
2,C1-C2-C3-C4 66°; C4-N5-C6-C7 -59°; C2 on C3 equatorial; C6 on N5 equatorial,0.021
3,C1-C2-C3-C4 178°; C4-N5-C6-C7 36°; C2 on C3 equatorial; C6 on N5 axial,0.239
4,C1-C2-C3-C4 -63°; C4-N5-C6-C7 -174°; C2 on C3 equatorial; C6 on N5 axial,0.293
5,C1-C2-C3-C4 179°; C4-N5-C6-C7 -57°,0.305

CN1CCN(C2CC2)CC1

conformer,shape,relative energy (eV)
1,C4-N5-C6-C7 84°; C1 on N2 equatorial; C6 on N5 equatorial,0.000
2,C4-N5-C6-C7 -83°; C1 on N2 equatorial; C6 on N5 axial,0.120
3,C4-N5-C6-C7 149°; C1 on N2 equatorial; C6 on N5 equatorial,0.185

FCNc1ccccc1

conformer,shape,relative energy (eV)
1,F1-C2-N3-C4 -69°; C2-N3-C4-C5 179°,0.000
2,F1-C2-N3-C4 174°; C2-N3-C4-C5 -14°,0.232

CO[C@H]1OC[C@H](COC(F)(F)F)[C@H]2C[C@H](F)[C@]12[P@@](C)CC=O

conformer,shape,relative energy (eV)
1,C1-O2-C3-O4 70°; C5-C6-C7-O8 62°; C6-C7-O8-C9 -176°; C7-O8-C9-F10 -59°; C15-C17-P18-C19 -175°; O2 on C3 equatorial; C7 on C6 equatorial; C14 on C13 equatorial; C15 on C17 equatorial; P18 on C17 axial,0.000
2,C1-O2-C3-O4 73°; C5-C6-C7-O8 -61°; C6-C7-O8-C9 -173°; C7-O8-C9-F10 -58°; C15-C17-P18-C19 -159°; O2 on C3 equatorial; C7 on C6 equatorial; C14 on C13 equatorial; C15 on C17 equatorial; P18 on C17 axial,0.045
3,C1-O2-C3-O4 70°; C5-C6-C7-O8 62°; C6-C7-O8-C9 179°; C7-O8-C9-F10 60°; C15-C17-P18-C19 -174°; O2 on C3 equatorial; C7 on C6 equatorial; C14 on C13 equatorial; C15 on C17 equatorial; P18 on C17 axial,0.051
4,C1-O2-C3-O4 62°; C5-C6-C7-O8 67°; C6-C7-O8-C9 -175°; C7-O8-C9-F10 -179°; C15-C17-P18-C19 -57°,0.080
5,C1-O2-C3-O4 128°; C5-C6-C7-O8 178°; C6-C7-O8-C9 171°; C7-O8-C9-F10 177°; C15-C17-P18-C19 -160°; O2 on C3 equatorial; C7 on C6 equatorial; C14 on C13 equatorial; C15 on C17 equatorial; P18 on C17 axial,0.104

CO[C@H]1OC[C@H](COC(F)(F)F)[C@H]2C[C@@H](F)[C@@]12[P@@](C)CC=O

conformer,shape,relative energy (eV)
1,C1-O2-C3-O4 66°; C5-C6-C7-O8 -63°; C6-C7-O8-C9 -169°; C7-O8-C9-F10 63°; C15-C17-P18-C19 -37°,0.000
2,C1-O2-C3-O4 62°; C5-C6-C7-O8 -174°; C6-C7-O8-C9 -97°; C7-O8-C9-F10 57°; C15-C17-P18-C19 -32°,0.036
3,C1-O2-C3-O4 62°; C5-C6-C7-O8 178°; C6-C7-O8-C9 177°; C7-O8-C9-F10 -61°; C15-C17-P18-C19 -44°,0.041
4,C1-O2-C3-O4 62°; C5-C6-C7-O8 61°; C6-C7-O8-C9 104°; C7-O8-C9-F10 -176°; C15-C17-P18-C19 -36°,0.083
5,C1-O2-C3-O4 67°; C5-C6-C7-O8 53°; C6-C7-O8-C9 67°; C7-O8-C9-F10 44°; C15-C17-P18-C19 -31°,0.089

CP(C)[C@H]1CCC[C@H](/C=C/C[P@@](CS)c2nnn[nH]2)C1

conformer,shape,relative energy (eV)
1,C1-P2-C4-C5 160°; C7-C8-C9-C10 -129°; C9-C10-C11-P12 -83°; C10-C11-P12-C13 -153°; C11-P12-C13-S14 -70°; P2 on C4 equatorial; C9 on C8 axial,0.000
2,C1-P2-C4-C5 56°; C7-C8-C9-C10 9°; C9-C10-C11-P12 -102°; C10-C11-P12-C13 -39°; C11-P12-C13-S14 174°; P2 on C4 equatorial; C9 on C8 axial,0.080
3,C1-P2-C4-C5 56°; C7-C8-C9-C10 12°; C9-C10-C11-P12 14°; C10-C11-P12-C13 75°; C11-P12-C13-S14 174°; P2 on C4 equatorial; C9 on C8 axial,0.136
4,C1-P2-C4-C5 168°; C7-C8-C9-C10 115°; C9-C10-C11-P12 1°; C10-C11-P12-C13 80°; C11-P12-C13-S14 -179°; P2 on C4 equatorial; C9 on C8 axial,0.140
5,C1-P2-C4-C5 -101°; C7-C8-C9-C10 -123°; C9-C10-C11-P12 -109°; C10-C11-P12-C13 70°; C11-P12-C13-S14 45°; P2 on C4 axial; C9 on C8 equatorial,0.192